Calculated reaction enthalpies from bond strengths (gas phase, 298.15 K, bond dissociation enthalpies in kJ/mol, ±2 kJ/mol)

C=C(C)c1cc(-c2ccc(C(F)(F)F)cc2)on1 + CCl → Cc1ccc(C(F)(F)F)cc1 + C=C(C)c1cc(Cl)on1
Broken: C-C in C=C(C)c1cc(-c2ccc(C(F)(F)F)cc2)on1 528, C-Cl in CCl 350
Formed: C-C in Cc1ccc(C(F)(F)F)cc1 435, C-Cl in C=C(C)c1cc(Cl)on1 416
ΔH = 878 - 851 = 27 kJ/mol

C=C(C)c1cc(C(F)F)no1 + C → CC(F)F + C=C(C)c1ccno1
Broken: C-C in C=C(C)c1cc(C(F)F)no1 458, C-H in C 438
Formed: C-C in CC(F)F 406, C-H in C=C(C)c1ccno1 489
ΔH = 896 - 895 = 1 kJ/mol

C=CCc1cc(CC(=O)O)no1 + Cl → O=C(O)Cc1cc(Cl)on1 + C=CC
Broken: C-C in C=CCc1cc(CC(=O)O)no1 405, Cl-H in Cl 431
Formed: C-Cl in O=C(O)Cc1cc(Cl)on1 417, C-H in C=CC 366
ΔH = 836 - 783 = 53 kJ/mol

C=Cc1cc(C(=O)O)on1 + S → O=C(O)c1cc(S)no1 + C=C
Broken: C-C in C=Cc1cc(C(=O)O)on1 513, S-H in S 380
Formed: C-S in O=C(O)c1cc(S)no1 387, C-H in C=C 462
ΔH = 893 - 849 = 44 kJ/mol